Electron affinities of radicals, calculated (isolated molecules, 298.15 K, ±2 kJ/mol):

radical: anion, electron affinity (kJ/mol)
CO[C](N)C(=O)NCc1ccccc1: CO[C-](N)C(=O)NCc1ccccc1, 107
O=C1[CH]C(Cc2ccccc2)CN1C1CC1: O=C1[CH-]C(Cc2ccccc2)CN1C1CC1, 159
COC([NH])C(=O)NCc1ccccc1: COC([NH-])C(=O)NCc1ccccc1, 183
CN(C)CNC(=O)NCC[O]: CN(C)CNC(=O)NCC[O-], 233
[CH2]C(=O)Oc1cnccc1N: [CH2-]C(=O)Oc1cnccc1N, 236
CC(=O)Oc1cnccc1[NH]: CC(=O)Oc1cnccc1[NH-], 253
CN(C)CNC(=O)[N]CCO: CN(C)CNC(=O)[N-]CCO, 271
CN(C)C[N]C(=O)NCCO: CN(C)C[N-]C(=O)NCCO, 286
COC(N)C(=O)[N]Cc1ccccc1: COC(N)C(=O)[N-]Cc1ccccc1, 299
O=C(O)C(=O)[CH]Br: O=C(O)C(=O)[CH-]Br, 305